Distorted molecules, calculated positions (Å) and forces (eV/Å, ±0.009). Atoms in the order of the SMILES, hydrogens last

CS(=O)(=O)c1cccc(C[SiH3])c1:

Energy above the relaxed shape: 6.267 eV

Positions:
C1 -1.436 2.176 2.135
S2 -2.393 0.653 1.415
O3 -3.032 0.244 2.435
O4 -3.015 1.391 0.030
C5 -1.083 -0.271 0.869
C6 -0.598 -1.242 1.594
C7 0.362 -2.175 1.143
C8 0.881 -1.809 -0.234
C9 0.456 -0.851 -0.903
C10 1.088 -0.686 -2.303
Si11 2.531 0.601 -2.261
C12 -0.546 -0.120 -0.508
H13 -2.203 2.783 2.537
H14 -0.946 1.607 2.940
H15 -0.835 2.633 1.461
H16 -1.027 -1.444 2.545
H17 0.774 -2.964 1.730
H18 1.834 -2.475 -0.725
H19 0.427 -0.204 -2.963
H20 1.278 -1.515 -2.786
H21 3.071 0.880 -3.622
H22 2.094 1.902 -1.759
H23 3.419 -0.031 -1.422
H24 -0.900 0.849 -1.152

Forces:
C1 -1.980 -4.422 1.511
S2 7.878 14.637 -18.328
O3 -9.595 -7.296 13.554
O4 1.717 -3.802 5.392
C5 0.380 1.367 -5.969
C6 1.781 -4.688 2.628
C7 0.785 2.947 -3.915
C8 5.478 -10.834 7.447
C9 0.553 3.702 -7.852
C10 -0.537 5.540 2.832
Si11 -1.727 -0.258 -1.515
C12 -5.279 6.389 2.240
H13 -0.744 0.665 0.264
H14 0.360 0.811 -0.134
H15 1.815 1.191 -1.967
H16 -0.309 -0.009 0.866
H17 0.016 -0.294 0.152
H18 -2.822 1.672 1.689
H19 -1.451 0.784 -0.655
H20 1.460 -4.588 -1.816
H21 0.000 -0.252 0.216
H22 -0.211 0.093 0.282
H23 1.888 -0.620 1.369
H24 0.541 -2.737 1.708

C=C(C)CC(=O)/C=C/S(C)(=O)=O:

Energy above the relaxed shape: 1.986 eV

Positions:
C1 0.151 0.032 -3.001
C2 0.666 0.981 -2.116
C3 0.122 2.385 -2.264
C4 1.869 0.726 -1.169
C5 1.336 0.791 0.117
O6 1.429 1.706 0.936
C7 0.561 -0.416 0.581
C8 0.070 -0.602 1.892
S9 -0.694 -2.008 2.322
C10 -2.374 -1.537 2.755
O11 -0.086 -2.490 3.524
O12 -0.781 -2.917 1.186
H13 -0.601 0.171 -3.636
H14 0.667 -0.951 -2.923
H15 0.923 2.992 -2.582
H16 -0.157 2.741 -1.243
H17 -0.648 2.492 -2.882
H18 2.237 -0.133 -1.392
H19 2.570 1.475 -1.340
H20 0.257 -1.282 -0.128
H21 0.235 0.176 2.605
H22 -2.872 -2.361 3.196
H23 -2.223 -0.683 3.485
H24 -2.849 -1.166 1.928

Forces:
C1 5.469 -0.440 5.223
C2 -1.608 -1.052 -3.128
C3 2.882 -0.952 4.744
C4 -3.196 4.646 -2.537
C5 -1.547 -0.128 5.476
O6 0.227 -0.242 -1.247
C7 -2.268 -2.623 1.373
C8 2.444 2.961 -4.307
S9 -2.122 -3.820 -0.114
C10 2.611 1.610 2.111
O11 0.266 0.172 0.248
O12 0.186 1.135 0.788
H13 -2.846 0.746 -2.390
H14 -0.819 0.537 -0.430
H15 0.911 0.973 -0.396
H16 0.047 0.082 -0.731
H17 -3.192 0.033 -2.562
H18 2.326 -5.634 -1.262
H19 1.249 1.370 -0.163
H20 0.868 1.617 1.013
H21 0.028 0.183 0.589
H22 -0.240 -0.788 0.408
H23 -0.442 -1.105 -0.577
H24 -1.233 0.718 -2.127